# Calculated isomers (isolated molecules, 298.15 K)

## C8H15NO4 (±2 kJ/mol)

isomer: enthalpy above the lowest of these (kJ/mol)
- COC(=O)COC(=O)NCC(C)C: 60.7
- COC(=O)CNC(=O)OCC(C)C: 51.1
- CC(=O)NCOC(=O)OCC(C)C: 35.8
- CC(=O)OCOC(=O)NCC(C)C: 31.1
- CC(C)(C)COC(=O)NCC(=O)O: 0.0

## C10H9BN2O3 (±3 kJ/mol)

- N#Cc1ccc(C[C@](O)(C#N)B(O)O)cc1: 133.7
- N#Cc1ccc([C@H]2NC(=O)[C@@H]2B(O)O)cc1: 100.4
- O=C(c1ccccc1B(O)O)n1ccnc1: 79.1
- NC(=O)c1ccc2c(B(O)O)cncc2c1: 0.0

## C4H7FO3 (±1.5 kJ/mol)

- OO[C@H]1C[C@H](F)CO1: 359.6
- CO[C@](O)(C=O)CF: 170.2
- COCC(=O)[C@H](O)F: 162.3
- O=C[C@H](O)[C@@H](O)CF: 139.7
- O=C(CO)[C@H](O)CF: 133.7
- O=C(CF)OCCO: 112.1
- O=C(CCO)[C@H](O)F: 105.3
- O=C(O)COCCF: 105.2
- CC(=O)OCOCF: 86.5
- O=C(O)[C@H](F)CCO: 63.6
- O=C(O)[C@H](CO)CF: 54.7
- O=C(O)CC[C@H](O)F: 0.0

## C3H5N5O2 (±0.8 kJ/mol)

- COc1nnn(/C=N\O)n1: 1.4
- COc1nnn(/C=N/O)n1: 0.0

## C11H18N2O3 (±1.1 kJ/mol)

- C[C@H](CN1CCCC1)[C@H](O)c1ocnc1O: 1.3
- C[C@H](CN1CCCC1)[C@@H](O)c1ocnc1O: 0.0

## C13H13F3OS (±1.2 kJ/mol)

- C=C[C@H](OC(F)(F)F)S/C=C\c1ccc(C)cc1: 3.1
- C=C[C@H](OC(F)(F)F)S/C=C/c1ccc(C)cc1: 0.0

## C5H7FS2 (±0.8 kJ/mol)

- C=C[C@H](F)S/C=C/S: 5.5
- C=C[C@H](F)S/C=C\S: 0.0

## C9H12O3S (±1 kJ/mol)

- CC(=O)O/C=C/C=C/C=C\[S@](C)=O: 11.1
- CC(=O)O\C=C/C=C/C=C\[S@](C)=O: 10.9
- CC(=O)O/C=C/C=C\C=C\[S@](C)=O: 5.4
- CC(=O)O\C=C/C=C/C=C/[S@](C)=O: 0.0